Calculated vibrations (isolated molecules, harmonic)

CC(=O)Nc1cnc(S)nc1, C6H7N3OS

Vibrational wavenumbers, cm⁻¹: 28, 37, 59, 136, 140, 258, 305, 313, 365, 369, 410, 463, 503, 510, 593, 620, 646, 748, 783, 862, 929, 942, 972, 989, 1016, 1052, 1058, 1187, 1224, 1272, 1279, 1302, 1398, 1410, 1450, 1478, 1498, 1544, 1606, 1635, 1768, 2724, 3055, 3130, 3143, 3169, 3250, 3631
Zero-point energy: 342 kJ/mol
Entropy at 298.15 K (vibrations below 60 cm^-1 counted as 60): 432.7 J/(mol K)
Rotational constants (GHz): 3.709, 0.426, 0.383

CC(=O)Nc1ncc(C(C)=O)cn1, C8H9N3O2

Vibrational wavenumbers, cm⁻¹: 41, 50, 66, 120, 128, 160, 200, 213, 259, 306, 341, 409, 427, 498, 515, 567, 570, 601, 615, 660, 724, 769, 822, 832, 962, 972, 978, 1017, 1035, 1047, 1051, 1066, 1121, 1222, 1273, 1301, 1325, 1357, 1393, 1416, 1427, 1457, 1467, 1477, 1482, 1488, 1543, 1606, 1645, 1748, 1770, 3045, 3072, 3116, 3150, 3168, 3179, 3180, 3196, 3596
Zero-point energy: 444 kJ/mol
Entropy at 298.15 K (vibrations below 60 cm^-1 counted as 60): 461.5 J/(mol K)
Rotational constants (GHz): 2.631, 0.369, 0.325

CC(=O)Nc1ncc(C(C)C)cn1, C9H13N3O

Vibrational wavenumbers, cm⁻¹: 28, 50, 53, 115, 123, 197, 200, 209, 235, 265, 294, 346, 394, 410, 446, 483, 553, 564, 571, 619, 666, 709, 773, 818, 835, 913, 932, 963, 969, 975, 1000, 1035, 1052, 1066, 1082, 1143, 1182, 1214, 1263, 1272, 1329, 1349, 1357, 1362, 1406, 1417, 1422, 1432, 1458, 1472, 1482, 1493, 1499, 1511, 1516, 1536, 1615, 1650, 1762, 3031, 3033, 3036, 3071, 3106, 3111, 3119, 3121, 3149, 3156, 3161, 3178, 3601
Zero-point energy: 568 kJ/mol
Entropy at 298.15 K (vibrations below 60 cm^-1 counted as 60): 472.7 J/(mol K)
Rotational constants (GHz): 2.527, 0.351, 0.331